**Dissociation curves (calculated, isolated molecules, molecules kept rigid in the shapes that they have in contact, zero with the same shapes far apart, from a machine-learned potential, ±0.4 kJ/mol)**

O[C@@H](Cl)Br and C=C, Br···C

distance (Å),interaction energy (kJ/mol)
3.53,-15
3.73,-21
3.93,-22
4.13,-21
4.33,-19
4.63,-15
4.93,-11
5.43,-7
5.93,-4
6.93,-1
7.93,-1
9.93,0

CCCC(=N)O and C1CO1, H···O

distance (Å),interaction energy (kJ/mol)
1.35,-9
1.55,-39
1.75,-45
1.95,-42
2.15,-36
2.45,-26
2.75,-19
3.25,-11
3.75,-6
4.75,-2
5.75,-1
7.75,0

C=CCN=C and N, N···H

distance (Å),interaction energy (kJ/mol)
1.85,-6
2.05,-16
2.25,-18
2.45,-17
2.65,-14
2.95,-11
3.25,-8
3.75,-5
4.25,-3
5.25,-1
6.25,-1
8.25,0